Bond strengths of C#CC(C)CC=C (computed, isolated molecules, 298.15 K, ±1.8 kJ/mol):

bond: radicals formed; bond dissociation enthalpy (kJ/mol)
- C-H: [C]#CC(C)CC=C + [H]; 556.8
- C-C: [C]#C + C=CC[CH]C; 518.7
- C-H: [CH]=CCC(C)C#C + [H]; 464.5
- C-H: C#CC(C)C[C]=C + [H]; 451.7
- C-H: C#CC([CH2])CC=C + [H]; 430.2
- C-C: C#CC([CH2])C + [CH]=C; 425.4
- C-H: C#C[C](C)CC=C + [H]; 363.8
- C-H: C#CC(C)[CH]C=C + [H]; 362.9
- C-C: C#C[CH]CC=C + [CH3]; 329.1
- C-C: C#C[CH]C + [CH2]C=C; 264.1